Conformers (calculated, gas phase, atoms numbered as in the SMILES, hydrogens last, from a machine-learned potential, ±0.4 kJ/mol)

**COc1cc(O[C@H]([C@H](N)c2ncn(C#N)n2)[Si](C)(C)C)nnn1**

conformer: shape, ΔE (kJ/mol)
1: C1-O2-C3-C4 180°; C4-C5-O6-C7 -178°; C5-O6-C7-C8 -96°; O6-C7-C8-N9 -171°; C7-C8-N9-H30 -71°, 0.0
2: C1-O2-C3-C4 -179°; C4-C5-O6-C7 174°; C5-O6-C7-C8 -129°; O6-C7-C8-N9 56°; C7-C8-N9-H30 -70°, 5.6
3: C1-O2-C3-C4 -180°; C4-C5-O6-C7 -178°; C5-O6-C7-C8 -133°; O6-C7-C8-N9 -68°; C7-C8-N9-H30 -175°, 6.0
4: C1-O2-C3-C4 -180°; C4-C5-O6-C7 179°; C5-O6-C7-C8 -98°; O6-C7-C8-N9 57°; C7-C8-N9-H30 43°, 6.5
5: C1-O2-C3-C4 -180°; C4-C5-O6-C7 180°; C5-O6-C7-C8 -77°; O6-C7-C8-N9 -61°; C7-C8-N9-H30 168°, 9.2

**COc1cc(O[C@H]([C@@H](N)c2ncn(C#N)n2)[Si](C)(C)C)nnn1**

1: C1-O2-C3-C4 -179°; C4-C5-O6-C7 180°; C5-O6-C7-C8 -139°; O6-C7-C8-N9 60°; C7-C8-N9-H30 61°, 0.0
2: C1-O2-C3-C4 -176°; C4-C5-O6-C7 172°; C5-O6-C7-C8 -92°; O6-C7-C8-N9 -53°; C7-C8-N9-H30 70°, 1.3
3: C1-O2-C3-C4 -174°; C4-C5-O6-C7 167°; C5-O6-C7-C8 -89°; O6-C7-C8-N9 -55°; C7-C8-N9-H30 67°, 1.4
4: C1-O2-C3-C4 -179°; C4-C5-O6-C7 179°; C5-O6-C7-C8 75°; O6-C7-C8-N9 43°; C7-C8-N9-H30 58°, 4.5
5: C1-O2-C3-C4 -179°; C4-C5-O6-C7 178°; C5-O6-C7-C8 -76°; O6-C7-C8-N9 174°; C7-C8-N9-H30 -156°, 5.9

**COc1cc(O[C@H](C)[C@H](Cl)C(N)=O)ncn1**

1: C1-O2-C3-C4 179°; C4-C5-O6-C7 -177°; C5-O6-C7-C8 -84°; O6-C7-C9-Cl10 65°; C7-C9-C11-N12 121°, 0.0
2: C1-O2-C3-C4 180°; C4-C5-O6-C7 -178°; C5-O6-C7-C8 -88°; O6-C7-C9-Cl10 -64°; C7-C9-C11-N12 83°, 4.3
3: C1-O2-C3-C4 180°; C4-C5-O6-C7 -177°; C5-O6-C7-C8 -123°; O6-C7-C9-Cl10 60°; C7-C9-C11-N12 101°, 5.6
4: C1-O2-C3-C4 180°; C4-C5-O6-C7 -178°; C5-O6-C7-C8 -87°; O6-C7-C9-Cl10 -58°; C7-C9-C11-N12 -165°, 10.7
5: C1-O2-C3-C4 -179°; C4-C5-O6-C7 177°; C5-O6-C7-C8 -155°; O6-C7-C9-Cl10 -165°; C7-C9-C11-N12 -64°, 10.9